Reaction thermochemistry (calculated, gas phase, 298.15 K, ±3 kJ/mol)

{"reaction": "c1ncc2c(n1)NCC2 + chlorine, ClCl = ClC1CNc2ncncc21 + hydrogen chloride, Cl", "delta_h_kj_per_mol": -120.3, "delta_g_kj_per_mol": -118.6}
{"reaction": "c1ncc2c(n1)NCC2 + chlorine, ClCl = Clc1ncc2c(n1)NCC2 + hydrogen chloride, Cl", "delta_h_kj_per_mol": -127.2, "delta_g_kj_per_mol": -125.2}
{"reaction": "c1ncc2c(n1)NCC2 + chlorine, ClCl = Clc1ncnc2c1CCN2 + hydrogen chloride, Cl", "delta_h_kj_per_mol": -134.2, "delta_g_kj_per_mol": -132.5}
{"reaction": "c1ncc2c(n1)NCC2 + nitric acid, O[N+](=O)[O-] = O=[N+]([O-])c1ncnc2c1CCN2 + water, O", "delta_h_kj_per_mol": -122.0, "delta_g_kj_per_mol": -116.9}
{"reaction": "c1ncc2c(n1)NCN2 + chlorine, ClCl = Clc1ncnc2c1NCN2 + hydrogen chloride, Cl", "delta_h_kj_per_mol": -134.6, "delta_g_kj_per_mol": -132.2}
{"reaction": "c1ncc2c(n1)NCN2 + nitric acid, O[N+](=O)[O-] = O=[N+]([O-])c1ncc2c(n1)NCN2 + water, O", "delta_h_kj_per_mol": -113.8, "delta_g_kj_per_mol": -108.7}
{"reaction": "c1ncc2c(n1)NCN2 + chlorine, ClCl = Clc1ncc2c(n1)NCN2 + hydrogen chloride, Cl", "delta_h_kj_per_mol": -125.4, "delta_g_kj_per_mol": -123.6}
{"reaction": "c1ncc2c(n1)NCN2 + nitric acid, O[N+](=O)[O-] = O=[N+]([O-])c1ncnc2c1NCN2 + water, O", "delta_h_kj_per_mol": -138.8, "delta_g_kj_per_mol": -133.0}
{"reaction": "c1ncc2c(n1)SCC2 + chlorine, ClCl = Clc1ncc2c(n1)SCC2 + hydrogen chloride, Cl", "delta_h_kj_per_mol": -124.0, "delta_g_kj_per_mol": -121.9}
{"reaction": "c1ncc2c(n1)SCC2 + chlorine, ClCl = ClC1CSc2ncncc21 + hydrogen chloride, Cl", "delta_h_kj_per_mol": -118.8, "delta_g_kj_per_mol": -116.8}
{"reaction": "c1ncc2c(n1)SCC2 + nitric acid, O[N+](=O)[O-] = O=[N+]([O-])c1ncnc2c1CCS2 + water, O", "delta_h_kj_per_mol": -114.3, "delta_g_kj_per_mol": -108.7}
{"reaction": "c1ncc2c(n1)SCC2 + chlorine, ClCl = ClC1Cc2cncnc2S1 + hydrogen chloride, Cl", "delta_h_kj_per_mol": -118.5, "delta_g_kj_per_mol": -116.2}
{"reaction": "c1ncc2c3c(ccc2n1)COCC3 + nitric acid, O[N+](=O)[O-] = O=[N+]([O-])c1ncnc2ccc3c(c12)CCOC3 + water, O", "delta_h_kj_per_mol": -98.9, "delta_g_kj_per_mol": -92.7}
{"reaction": "c1ncc2c3c(ccc2n1)COCC3 + chlorine, ClCl = ClC1OCCc2c1ccc1ncncc21 + hydrogen chloride, Cl", "delta_h_kj_per_mol": -140.5, "delta_g_kj_per_mol": -138.0}
{"reaction": "c1ncc2c3c(ccc2n1)COCC3 + nitric acid, O[N+](=O)[O-] = O=[N+]([O-])c1ncc2c3c(ccc2n1)COCC3 + water, O", "delta_h_kj_per_mol": -105.2, "delta_g_kj_per_mol": -99.5}
{"reaction": "c1ncc2c3c(ccc2n1)COCC3 + chlorine, ClCl = Clc1cc2ncncc2c2c1COCC2 + hydrogen chloride, Cl", "delta_h_kj_per_mol": -122.4, "delta_g_kj_per_mol": -119.9}
{"reaction": "c1ncc2c3c(sc2n1)CCC3 + nitric acid, O[N+](=O)[O-] = O=[N+]([O-])c1ncnc2sc3c(c12)CCC3 + water, O", "delta_h_kj_per_mol": -112.3, "delta_g_kj_per_mol": -106.5}
{"reaction": "c1ncc2c3c(sc2n1)CCC3 + nitric acid, O[N+](=O)[O-] = O=[N+]([O-])c1ncc2c3c(sc2n1)CCC3 + water, O", "delta_h_kj_per_mol": -104.5, "delta_g_kj_per_mol": -99.1}
{"reaction": "c1ncc2c3c(sc2n1)CCC3 + chlorine, ClCl = Clc1ncc2c3c(sc2n1)CCC3 + hydrogen chloride, Cl", "delta_h_kj_per_mol": -123.4, "delta_g_kj_per_mol": -121.4}
{"reaction": "c1ncc2c3c(sc2n1)CCC3 + chlorine, ClCl = ClC1CCc2c1sc1ncncc21 + hydrogen chloride, Cl", "delta_h_kj_per_mol": -124.3, "delta_g_kj_per_mol": -122.2}